# Calculated isomers (gas phase, 298.15 K, ±0.2 kcal/mol)

## C7H10O5

isomer: relative enthalpy (kcal/mol)
- COC(=O)[C@@H]1C[C@@H](OC)C(=O)O1: 0.0
- COC(=O)[C@@H]1C[C@H](OC)C(=O)O1: 1.4

## C8H9BrO

- C#CC[C@@H]1CC[C@H](Br)C1=O: 0.0
- C#CC[C@@H]1CC[C@@H](Br)C1=O: 0.4

## C13H15NO2

- CC[C@@H]1C[C@H]1/C=C/c1ccc([N+](=O)[O-])cc1: 0.0
- CC[C@@H]1C[C@@H]1/C=C/c1ccc([N+](=O)[O-])cc1: 0.9
- CC[C@@H]1C[C@H]1/C=C\c1ccc([N+](=O)[O-])cc1: 1.8
- CC[C@@H]1C[C@@H]1/C=C\c1ccc([N+](=O)[O-])cc1: 2.3